Calculated tautomeric equilibria (isolated molecules, 298.15 K, ±2 kJ/mol)

tautomer A: tautomer B, ΔH (A to B) (kJ/mol), ΔG (A to B) (kJ/mol), B at equilibrium (%)
C=C(O)c1ccnc(OC(C)=O)n1: CC(=O)Oc1nccc(C(C)=O)n1, -31.0, -34.2, >99
C=C(O)Oc1nccc(C(=C)O)n1: CC(=O)Oc1nccc(C(C)=O)n1, -117.9, -125.9, >99
C=C(O)Oc1nccc(C(C)=O)n1: CC(=O)Oc1nccc(C(C)=O)n1, -92.5, -97.6, >99
C=C(O)Oc1nccc(CO)n1: CC(=O)Oc1nccc(CO)n1, -91.7, -95.8, >99